# Computed bonds broken and formed (gas phase, 298.15 K, bond dissociation enthalpies in kJ/mol, ±2 kJ/mol)

CC(=O)OCC(O)C(O)C#N + methane (C) → CC(=O)OCC(C)C(O)C#N + water (O); broken C-O in CC(=O)OCC(O)C(O)C#N 407.2, C-H in methane (C) 438.0; formed C-C in CC(=O)OCC(C)C(O)C#N 375.9, O-H in water (O) 496.4; ΔH 845.2 - 872.3 = -27.1 kJ/mol

CC(C)C(O)C(C)O + hydrogen chloride (Cl) → CC(C)Cl + CC(O)CO; broken C-C in CC(C)C(O)C(C)O 356.3, Cl-H in hydrogen chloride (Cl) 431.1; formed C-Cl in CC(C)Cl 356.8, C-H in CC(O)CO 402.9; ΔH 787.4 - 759.7 = 27.7 kJ/mol